Deprotonation enthalpies of C=CC(=O)CC(C)C (calculated, isolated molecules, 298.15 K, machine-learned potential, ±0.5 kcal/mol)

ion formed: atom | deprotonation enthalpy (kcal/mol)
C=CC(=O)[CH-]C(C)C: C | 360.1